**Tautomeric equilibria, calculated (gas phase, 298.15 K, ±2 kJ/mol)**

| tautomer A | tautomer B | ΔH (A to B) (kJ/mol) | ΔG (A to B) (kJ/mol) |
| --- | --- | --- | --- |
| CC(O)=NC1CN(C(C)C)CCO1 | CC(=O)NC1CN(C(C)C)CCO1 | -41.8 | -43.1 |
| C=C(O)NC1CN(C(C)C)CCO1 | CC(=O)NC1CN(C(C)C)CCO1 | -93.1 | -94.7 |
| CC(=O)NC1CN(C(=N)O)CCO1 | CC(=O)NC1CN(C(N)=O)CCO1 | -73.6 | -70.3 |
| C=C(O)NC1CN(C(N)=O)CCO1 | CC(=O)NC1CN(C(N)=O)CCO1 | -102.7 | -105.1 |
| CC(O)=NC1CN(C(=N)O)CCO1 | CC(=O)NC1CN(C(N)=O)CCO1 | -107.9 | -110.3 |
| CC(O)=NC1CN(C(N)=O)CCO1 | CC(=O)NC1CN(C(N)=O)CCO1 | -45.3 | -46.4 |
| CC(O)=NC1CN(C)CCO1 | CC(=O)NC1CN(C)CCO1 | -49.1 | -52.8 |
| C=C(O)NC1CN(C)CCO1 | CC(=O)NC1CN(C)CCO1 | -96.6 | -103.5 |
| C=C(O)NC1CN(CO)CCO1 | CC(=O)NC1CN(CO)CCO1 | -97.3 | -97.4 |
| CC(O)=NC1CN(CO)CCO1 | CC(=O)NC1CN(CO)CCO1 | -40.4 | -41.5 |